Reaction enthalpies from bond strengths, calculated (gas phase, 298.15 K, bond dissociation enthalpies in kJ/mol, machine-learned potential, ±2 kJ/mol)

Cc1ccnc(CO)c1 + Br → OCBr + Cc1ccncc1: ΔH 38.2 kJ/mol
  broken: C-C in Cc1ccnc(CO)c1 409.7, Br-H in Br 364.7
  formed: C-Br in OCBr 287.5, C-H in Cc1ccncc1 448.7